Calculated isomers of C7H13NO (gas phase, 298.15 K, ±1.7 kJ/mol)

isomer	ΔH relative to the lowest isomer listed (kJ/mol)
CC(C)C/C=C\C(N)=O	0
CC(C)(C)[C@@H](O)CC#N	18
CCC[C@@H](C#N)COC	84
C1NC[C@@H]2CC[C@@H]2CO1	142
C1CC[C@@H]2ONC[C@@H]2C1	167
CN(C)/C=C/C[C@@H]1CO1	228